## Bond lengths and angles, calculated (gas phase, atoms numbered as in the SMILES, hydrogens last)

### N#Cc1ccc([C@H]2NC(=O)[C@H]2N)cc1

bond	length (Å)
N1#C2	1.158
C2-C3	1.434
C3:C4	1.395
C4:C5	1.389
C5:C6	1.394
C6-C7	1.501
C7-N8	1.458
N8-C9	1.372
C9=O10	1.201
C9-C11	1.549
C11-N12	1.434
C6:C13	1.395
C13:C14	1.385
C14:C3	1.397
C11-C7	1.573

angle	value (degrees)
N1-C2-C3	180.0
C2-C3-C4	119.9
C2-C3-C14	120.0
C4-C3-C14	120.1
C3-C4-C5	119.7
C4-C5-C6	120.6
C5-C6-C7	121.7
C5-C6-C13	119.2
C7-C6-C13	119.1
C6-C7-N8	116.0
C6-C7-C11	115.1
N8-C7-C11	86.9
C7-N8-C9	96.6
N8-C9-O10	133.0

### N#Cc1ccc([C@H]2NC(=O)[C@@H]2N)cc1

bond	length (Å)
N1#C2	1.158
C2-C3	1.434
C3:C4	1.396
C4:C5	1.386
C5:C6	1.395
C6-C7	1.497
C7-N8	1.465
N8-C9	1.376
C9=O10	1.200
C9-C11	1.547
C11-N12	1.435
C6:C13	1.394
C13:C14	1.387
C14:C3	1.396
C11-C7	1.565

angle	value (degrees)
N1-C2-C3	179.9
C2-C3-C4	119.9
C2-C3-C14	119.9
C4-C3-C14	120.1
C3-C4-C5	119.6
C4-C5-C6	120.7
C5-C6-C7	119.2
C5-C6-C13	119.3
C7-C6-C13	121.4
C6-C7-N8	116.8
C6-C7-C11	117.6
N8-C7-C11	87.2
C7-N8-C9	95.3
N8-C9-O10	133.0

### C=C(/C=C\CCl)Oc1ccccc1

bond	length (Å)
C1=C2	1.341
C2-C3	1.460
C3=C4	1.341
C4-C5	1.488
C5-Cl6	1.801
C2-O7	1.371
O7-C8	1.385
C8:C9	1.387
C9:C10	1.391
C10:C11	1.391
C11:C12	1.391
C12:C13	1.391
C13:C8	1.387

angle	value (degrees)
C1-C2-C3	121.4
C1-C2-O7	124.1
C3-C2-O7	114.5
C2-C3-C4	130.5
C3-C4-C5	128.8
C4-C5-Cl6	109.3
C2-O7-C8	117.2
O7-C8-C9	119.3
O7-C8-C13	119.1
C9-C8-C13	121.5
C8-C9-C10	119.0
C9-C10-C11	120.2
C10-C11-C12	120.0
C11-C12-C13	120.3